Computed reaction thermochemistry (isolated molecules, 298.15 K, ±0.8 kcal/mol):

reaction: type | ΔH (kcal/mol) | Gibbs energy of reaction (kcal/mol)
- NC(=O)c1cc(C(F)(F)F)nc(Cl)n1 ⇌ N#Cc1cc(C(F)(F)F)nc(Cl)n1 + O: reverse of the addition of water to the C≡N bond | 27.5 | 16.0